Bond dissociation enthalpy by substituent, calculated (isolated molecules, 298.15 K, machine-learned potential, ±2 kJ/mol)

substituent: molecule, product, bond dissociation enthalpy (kJ/mol)
hydroxymethyl: OCc1cscc1C1CC1, OCc1[c]scc1C1CC1 + [H], 488
chloro: Clc1cscc1C1CC1, Clc1[c]scc1C1CC1 + [H], 499
vinyl: C=Cc1cscc1C1CC1, C=Cc1[c]scc1C1CC1 + [H], 490
acetoxy: CC(=O)Oc1cscc1C1CC1, CC(=O)Oc1[c]scc1C1CC1 + [H], 494
methoxycarbonyl: COC(=O)c1cscc1C1CC1, COC(=O)c1[c]scc1C1CC1 + [H], 495
methoxy: COc1cscc1C1CC1, COc1[c]scc1C1CC1 + [H], 495
cyano: N#Cc1cscc1C1CC1, N#Cc1[c]scc1C1CC1 + [H], 498
fluoro: Fc1cscc1C1CC1, Fc1[c]scc1C1CC1 + [H], 502

chloro: C#CCC(=O)Nc1cccc(Cl)c1, C#CCC(=O)Nc1cc[c]c(Cl)c1 + [H], 482
acetyl: C#CCC(=O)Nc1cccc(C(C)=O)c1, C#CCC(=O)Nc1cc[c]c(C(C)=O)c1 + [H], 471
fluoro: C#CCC(=O)Nc1cccc(F)c1, C#CCC(=O)Nc1cc[c]c(F)c1 + [H], 485
trifluoromethyl: C#CCC(=O)Nc1cccc(C(F)(F)F)c1, C#CCC(=O)Nc1cc[c]c(C(F)(F)F)c1 + [H], 481
hydroxymethyl: C#CCC(=O)Nc1cccc(CO)c1, C#CCC(=O)Nc1cc[c]c(CO)c1 + [H], 474
methoxycarbonyl: C#CCC(=O)Nc1cccc(C(=O)OC)c1, C#CCC(=O)Nc1cc[c]c(C(=O)OC)c1 + [H], 479
acetamido: C#CCC(=O)Nc1cccc(NC(C)=O)c1, C#CCC(=O)Nc1cc[c]c(NC(C)=O)c1 + [H], 476
hydroxy: C#CCC(=O)Nc1cccc(O)c1, C#CCC(=O)Nc1cc[c]c(O)c1 + [H], 481